# Calculated isomers (gas phase, 298.15 K)

## C9H14BN3O5S2 (±0.3 kcal/mol)

isomer: relative enthalpy (kcal/mol)
- O=S(=O)(c1cn[nH]c1)[C@@H]1C[C@@H](B(O)O)[C@@H](/C=N/O)CS1: 0.0
- O=S(=O)(c1cn[nH]c1)[C@@H]1C[C@@H](B(O)O)[C@@H](/C=N\O)CS1: 3.8
- O=S(=O)(c1cn[nH]c1)[C@@H]1C[C@@H](B(O)O)[C@H](/C=N/O)CS1: 3.9
- O=S(=O)(c1cn[nH]c1)[C@@H]1C[C@@H](B(O)O)[C@H](/C=N\O)CS1: 4.2

## C12H13N5O2S (±0.9 kcal/mol)

- Cc1c(S)c(C(N)=O)cc(CO)c1/C=N/c1cn[nH]n1: 0.0
- CC(C)c1nnc(N)c(CO)c1Sc1nc(C#N)co1: 21.2
- O=C(Nc1ccc2c(c1)SCCCC2)Nc1nnon1: 21.5
- C#Cc1nnc(COC(=O)N[C@@H]2CCCSC2)n1C#N: 42.5

## C7H11BN2O6S (±0.7 kcal/mol)

- COc1c(S(C)(=O)=O)nn(B(O)O)c1C(C)=O: 0.0
- CCc1onnc1S(=O)(=O)[C@@H]1C[C@@H](B(O)O)O1: 62.9

## C7H11NO2 (±0.5 kcal/mol)

- COC(=O)CCCCC#N: 0.0
- C=C(C)[C@@H](C=O)CC(N)=O: 4.6
- OCCc1ccc(CO)[nH]1: 11.0
- NCC(=O)C(=O)C1CCC1: 30.0
- COC=C=CCNC(C)=O: 44.0

## C10H25N4PS (±0.3 kcal/mol)

- CC[P@@]([C@@H]1CCS[C@H](N)CC1)[C@H](NC)NN: 0.0
- CC[P@@]([C@@H]1CCS[C@@H](N)CC1)[C@H](NC)NN: 1.4
- CC[P@@]([C@@H]1CCS[C@@H](N)CC1)[C@@H](NC)NN: 2.0
- CC[P@@]([C@H]1CCS[C@@H](N)CC1)[C@H](NC)NN: 3.0

## C6H7NO2 (±0.19 kcal/mol)

- C#C[C@@H]1N[C@H]1OC(C)=O: 0.0
- C#C[C@@H]1N[C@@H]1OC(C)=O: 1.2

## C10H14ClN3OS (±0.3 kcal/mol)

- C[C@@H]1CSC[C@H](OCc2cncnn2)[C@@H]1Cl: 0.0
- C[C@@H]1CSC[C@H](OCc2cncnn2)[C@H]1Cl: 0.5
- C[C@@H]1CSC[C@@H](OCc2cncnn2)[C@@H]1Cl: 1.0
- C[C@@H]1CSC[C@@H](OCc2cncnn2)[C@H]1Cl: 1.2

## C12H11NO (±0.6 kcal/mol)

- Oc1ccc(Cc2ccccc2)nc1: 0.0
- 2-(4-methoxyphenyl)pyridine, COc1ccc(-c2ccccn2)cc1: 7.9
- N#Cc1ccc(C=C=CCCO)cc1: 41.1
- CC#CCC(=O)/N=C/c1ccccc1: 41.7